Vibrations (calculated, isolated molecules, harmonic)

C1C[C@@H]2CC[C@H](CCC3CC3)[C@@H]2CCN1, C14H25N

Vibrational wavenumbers, cm⁻¹: 26, 36, 50, 79, 113, 153, 162, 221, 236, 253, 277, 304, 328, 382, 386, 411, 441, 503, 524, 544, 595, 651, 743, 765, 783, 786, 806, 826, 844, 855, 880, 891, 925, 945, 954, 973, 983, 993, 1014, 1032, 1043, 1052, 1056, 1066, 1072, 1078, 1096, 1108, 1138, 1147, 1154, 1169, 1193, 1196, 1202, 1215, 1227, 1241, 1244, 1259, 1266, 1280, 1290, 1308, 1316, 1320, 1330, 1336, 1347, 1360, 1365, 1374, 1379, 1392, 1407, 1416, 1431, 1432, 1472, 1478, 1488, 1493, 1495, 1496, 1506, 1508, 1509, 1515, 1519, 2919, 2938, 2985, 3010, 3014, 3020, 3028, 3032, 3034, 3038, 3046, 3051, 3066, 3068, 3073, 3078, 3083, 3084, 3100, 3137, 3143, 3151, 3224, 3238, 3536
Zero-point energy: 10.139 eV
Entropy at 298.15 K (vibrations below 60 cm^-1 counted as 60): 505.0 J/(mol K)
Rotational constants (GHz): 0.955, 0.336, 0.270

CP(C)[C@@H]1CC[C@@H](NC(=O)[C@H]2CCC[C@H](Br)CC2)C1, C15H27BrNOP

Vibrational wavenumbers, cm⁻¹: 16, 17, 30, 40, 60, 92, 101, 126, 151, 158, 177, 189, 194, 211, 216, 227, 241, 271, 275, 288, 305, 310, 342, 370, 395, 403, 451, 463, 472, 515, 563, 603, 686, 689, 729, 736, 759, 774, 782, 818, 828, 848, 864, 870, 876, 880, 911, 924, 953, 956, 963, 966, 975, 994, 1022, 1027, 1040, 1066, 1070, 1090, 1114, 1122, 1149, 1153, 1158, 1173, 1189, 1203, 1235, 1240, 1251, 1260, 1277, 1277, 1291, 1310, 1314, 1319, 1328, 1335, 1342, 1347, 1348, 1356, 1358, 1373, 1387, 1398, 1402, 1405, 1421, 1467, 1468, 1476, 1482, 1485, 1489, 1489, 1492, 1497, 1506, 1508, 1512, 1554, 1724, 3019, 3021, 3022, 3024, 3029, 3032, 3033, 3037, 3039, 3041, 3044, 3060, 3068, 3072, 3081, 3087, 3090, 3096, 3098, 3105, 3110, 3111, 3115, 3123, 3125, 3126, 3661
Zero-point energy: 11.024 eV
Entropy at 298.15 K (vibrations below 60 cm^-1 counted as 60): 636.7 J/(mol K)
Rotational constants (GHz): 0.632, 0.081, 0.077

CP(C)[C@@H]1CC[C@H](NC(=O)[C@@H]2CCC[C@@H](Br)CC2)C1, C15H27BrNOP

Vibrational wavenumbers, cm⁻¹: 3, 19, 24, 35, 51, 67, 88, 100, 135, 138, 177, 190, 205, 206, 211, 231, 240, 258, 267, 282, 306, 323, 329, 369, 394, 400, 432, 450, 472, 522, 605, 627, 677, 682, 705, 717, 728, 763, 780, 824, 839, 846, 863, 874, 877, 899, 911, 928, 936, 953, 958, 964, 984, 1002, 1029, 1043, 1045, 1066, 1073, 1082, 1105, 1131, 1146, 1157, 1169, 1176, 1187, 1216, 1226, 1243, 1249, 1256, 1262, 1279, 1290, 1307, 1314, 1319, 1326, 1329, 1342, 1347, 1348, 1356, 1368, 1376, 1389, 1397, 1402, 1403, 1418, 1466, 1468, 1477, 1481, 1486, 1488, 1488, 1494, 1496, 1504, 1509, 1509, 1543, 1735, 2993, 3019, 3021, 3024, 3030, 3033, 3034, 3035, 3037, 3042, 3049, 3049, 3073, 3075, 3081, 3088, 3091, 3091, 3097, 3103, 3105, 3110, 3112, 3121, 3126, 3127, 3632
Zero-point energy: 11.008 eV
Entropy at 298.15 K (vibrations below 60 cm^-1 counted as 60): 645.7 J/(mol K)
Rotational constants (GHz): 0.741, 0.070, 0.067